Calculated bonds broken and formed (gas phase, 298.15 K, bond dissociation enthalpies in kJ/mol, ±2 kJ/mol)

CSc1cnc(S)nc1 + ClCl (chlorine) → Sc1ncc(SCCl)cn1 + Cl (hydrogen chloride): ΔH -113.4 kJ/mol
  broken: C-H in CSc1cnc(S)nc1 394.6, Cl-Cl in ClCl (chlorine) 242.0
  formed: C-Cl in Sc1ncc(SCCl)cn1 318.9, H-Cl in Cl (hydrogen chloride) 431.1

N#CCC=NCC(N)=O + [H][H] (hydrogen) → CC=NCC(N)=O + C#N (hydrogen cyanide): ΔH -26.1 kJ/mol
  broken: C-C in N#CCC=NCC(N)=O 447.4, H-H in [H][H] (hydrogen) 435.4
  formed: C-H in CC=NCC(N)=O 380.6, C-H in C#N (hydrogen cyanide) 528.3

C#CC(C=C)SC#N + BrBr (bromine) → C#CBr (bromoacetylene) + C=CC(Br)SC#N: ΔH 21.9 kJ/mol
  broken: C-C in C#CC(C=C)SC#N 444.8, Br-Br in BrBr (bromine) 192.5
  formed: C-Br in C#CBr (bromoacetylene) 398.6, C-Br in C=CC(Br)SC#N 216.8

CC(=S)c1cccs1 + Br (hydrogen bromide) → CBr (bromomethane) + S=Cc1cccs1: ΔH 39.2 kJ/mol
  broken: C-C in CC(=S)c1cccs1 348.4, Br-H in Br (hydrogen bromide) 364.7
  formed: C-Br in CBr (bromomethane) 293.5, C-H in S=Cc1cccs1 380.4

NCc1coc(Br)n1 + ClCl (chlorine) → Cl (hydrogen chloride) + NCc1nc(Br)oc1Cl: ΔH -102.5 kJ/mol
  broken: H-C in NCc1coc(Br)n1 509.5, Cl-Cl in ClCl (chlorine) 242.0
  formed: H-Cl in Cl (hydrogen chloride) 431.1, C-Cl in NCc1nc(Br)oc1Cl 422.9